Conformers (computed, isolated molecules, atoms numbered as in the SMILES, hydrogens last, ±0.1 kcal/mol)

CC[P@@](C)[C@@](C)(c1nc(F)n(C=O)n1)c1c(Cl)nnc2c1CCC2:

conformer	shape	relative energy (kcal/mol)
1	C1-C2-P3-C4 82°; C2-P3-C5-C6 178°; P3-C5-C7-N8 77°; C9-N11-C12-O13 -1°; P3-C5-C15-C16 -159°	0.00
2	C1-C2-P3-C4 82°; C2-P3-C5-C6 180°; P3-C5-C7-N8 -98°; C9-N11-C12-O13 3°; P3-C5-C15-C16 -161°	0.36
3	C1-C2-P3-C4 81°; C2-P3-C5-C6 -35°; P3-C5-C7-N8 167°; C9-N11-C12-O13 0°; P3-C5-C15-C16 105°	1.14
4	C1-C2-P3-C4 83°; C2-P3-C5-C6 -178°; P3-C5-C7-N8 -96°; C9-N11-C12-O13 2°; P3-C5-C15-C16 -167°	1.30
5	C1-C2-P3-C4 81°; C2-P3-C5-C6 -37°; P3-C5-C7-N8 161°; C9-N11-C12-O13 1°; P3-C5-C15-C16 -69°	2.09

CC[P@@](C)[C@@H](Cc1c(Cl)ccc2cc(CO)ccc12)OC=O:

conformer	shape	relative energy (kcal/mol)
1	C1-C2-P3-C4 73°; C2-P3-C5-C6 179°; P3-C5-C6-C7 -64°; C5-C6-C7-C8 104°; C13-C14-C15-O16 -1°	0.00
2	C1-C2-P3-C4 73°; C2-P3-C5-C6 179°; P3-C5-C6-C7 -63°; C5-C6-C7-C8 105°; C13-C14-C15-O16 82°	0.17
3	C1-C2-P3-C4 74°; C2-P3-C5-C6 77°; P3-C5-C6-C7 -175°; C5-C6-C7-C8 83°; C13-C14-C15-O16 123°	0.76
4	C1-C2-P3-C4 68°; C2-P3-C5-C6 71°; P3-C5-C6-C7 -178°; C5-C6-C7-C8 83°; C13-C14-C15-O16 -123°	0.77
5	C1-C2-P3-C4 -172°; C2-P3-C5-C6 -36°; P3-C5-C6-C7 -175°; C5-C6-C7-C8 -101°; C13-C14-C15-O16 19°	2.19

CC[P@@](C)[C@@H](Nc1ccc(Br)[nH]1)c1cccc(S(C)(=O)=O)c1OC:

conformer	shape	relative energy (kcal/mol)
1	C1-C2-P3-C4 79°; C2-P3-C5-N6 75°; P3-C5-N6-C7 -167°; C5-N6-C7-C8 -2°; P3-C5-C13-C14 100°	0.00
2	C1-C2-P3-C4 78°; C2-P3-C5-N6 75°; P3-C5-N6-C7 -169°; C5-N6-C7-C8 -5°; P3-C5-C13-C14 102°	0.98
3	C1-C2-P3-C4 177°; C2-P3-C5-N6 78°; P3-C5-N6-C7 -166°; C5-N6-C7-C8 113°; P3-C5-C13-C14 107°	1.16
4	C1-C2-P3-C4 163°; C2-P3-C5-N6 -56°; P3-C5-N6-C7 -155°; C5-N6-C7-C8 -9°; P3-C5-C13-C14 81°	2.78
5	C1-C2-P3-C4 74°; C2-P3-C5-N6 179°; P3-C5-N6-C7 -166°; C5-N6-C7-C8 -12°; P3-C5-C13-C14 -89°	4.13

CC[P@@](C)[C@H](Nc1ccc(Br)[nH]1)c1cccc(S(C)(=O)=O)c1OC:

conformer	shape	relative energy (kcal/mol)
1	C1-C2-P3-C4 179°; C2-P3-C5-N6 -170°; P3-C5-N6-C7 -178°; C5-N6-C7-C8 151°; P3-C5-C13-C14 52°	0.00
2	C1-C2-P3-C4 -61°; C2-P3-C5-N6 179°; P3-C5-N6-C7 109°; C5-N6-C7-C8 -124°; P3-C5-C13-C14 30°	2.31
3	C1-C2-P3-C4 72°; C2-P3-C5-N6 -177°; P3-C5-N6-C7 176°; C5-N6-C7-C8 107°; P3-C5-C13-C14 -105°	2.33
4	C1-C2-P3-C4 -20°; C2-P3-C5-N6 80°; P3-C5-N6-C7 83°; C5-N6-C7-C8 118°; P3-C5-C13-C14 87°	3.34
5	C1-C2-P3-C4 -178°; C2-P3-C5-N6 -65°; P3-C5-N6-C7 76°; C5-N6-C7-C8 51°; P3-C5-C13-C14 90°	3.87

CC[P@@](C)[C@@]1(C#CC(N)=O)[C@@H](Br)[C@@H]1C(=O)OC:

conformer	shape	relative energy (kcal/mol)
1	C1-C2-P3-C4 -168°; C2-P3-C5-C6 -47°; C7-C8-N9-H26 -177°; C11-C13-C14-O15 -16°; C13-C14-O16-C17 179°	0.00
2	C1-C2-P3-C4 72°; C2-P3-C5-C6 -57°; C7-C8-N9-H26 -3°; C11-C13-C14-O15 -17°; C13-C14-O16-C17 179°	0.37

CC[P@@](C)[C@@]1(C#CC(N)=O)[C@H](Br)[C@H]1C(=O)OC:

conformer	shape	relative energy (kcal/mol)
1	C1-C2-P3-C4 -167°; C2-P3-C5-C6 -47°; C7-C8-N9-H26 -176°; C11-C13-C14-O15 -8°; C13-C14-O16-C17 -180°	0.00
2	C1-C2-P3-C4 -168°; C2-P3-C5-C6 -48°; C7-C8-N9-H26 -4°; C11-C13-C14-O15 159°; C13-C14-O16-C17 176°	0.01
3	C1-C2-P3-C4 74°; C2-P3-C5-C6 -54°; C7-C8-N9-H26 -6°; C11-C13-C14-O15 -16°; C13-C14-O16-C17 -179°	0.94
4	C1-C2-P3-C4 75°; C2-P3-C5-C6 -51°; C7-C8-N9-H26 -6°; C11-C13-C14-O15 160°; C13-C14-O16-C17 176°	0.94